Computed effects of one substituent (gas phase, 298.15 K, from a machine-learned potential, ±2 kJ/mol)

Bond dissociation enthalpy:

| substituent | molecule | product | bond dissociation enthalpy (kJ/mol) |
| --- | --- | --- | --- |
| isopropyl | CC(C)c1cccnc1N | CC(C)c1c[c]cnc1N + [H] | 477 |
| methyl | Cc1cccnc1N | Cc1c[c]cnc1N + [H] | 478 |
| aminomethyl | NCc1cccnc1N | NCc1c[c]cnc1N + [H] | 478 |
| phenyl | Nc1ncccc1-c1ccccc1 | Nc1nc[c]cc1-c1ccccc1 + [H] | 478 |
| hydroxymethyl | Nc1ncccc1CO | Nc1nc[c]cc1CO + [H] | 479 |
| acetamido | CC(=O)Nc1cccnc1N | CC(=O)Nc1c[c]cnc1N + [H] | 479 |
| acetyl | CC(=O)c1cccnc1N | CC(=O)c1c[c]cnc1N + [H] | 481 |
| trifluoromethyl | Nc1ncccc1C(F)(F)F | Nc1nc[c]cc1C(F)(F)F + [H] | 482 |

| substituent | molecule | product | bond dissociation enthalpy (kJ/mol) |
| --- | --- | --- | --- |
| isopropyl | CC(=O)Nc1ccc(C(C)C)cn1 | CC(=O)Nc1[c]cc(C(C)C)cn1 + [H] | 477 |
| aminomethyl | CC(=O)Nc1ccc(CN)cn1 | CC(=O)Nc1[c]cc(CN)cn1 + [H] | 477 |
| amino | CC(=O)Nc1ccc(N)cn1 | CC(=O)Nc1[c]cc(N)cn1 + [H] | 477 |
| H | CC(=O)Nc1ccccn1 | CC(=O)Nc1[c]cccn1 + [H] | 478 |
| methoxycarbonyl | COC(=O)c1ccc(NC(C)=O)nc1 | COC(=O)c1c[c]c(NC(C)=O)nc1 + [H] | 479 |
| carboxy | CC(=O)Nc1ccc(C(=O)O)cn1 | CC(=O)Nc1[c]cc(C(=O)O)cn1 + [H] | 479 |
| cyano | CC(=O)Nc1ccc(C#N)cn1 | CC(=O)Nc1[c]cc(C#N)cn1 + [H] | 479 |
| nitro | CC(=O)Nc1ccc([N+](=O)[O-])cn1 | CC(=O)Nc1[c]cc([N+](=O)[O-])cn1 + [H] | 479 |

Oxime formation with NO:

| substituent | molecule | product | reaction enthalpy (kJ/mol) |
| --- | --- | --- | --- |
| methylsulfonyl | C[Si](C)(C)CC(=O)C(O)S(C)(=O)=O | C[Si](C)(C)CC(=NO)C(O)S(C)(=O)=O + O | -40 |
| 4-fluorophenyl | C[Si](C)(C)CC(=O)C(O)c1ccc(F)cc1 | C[Si](C)(C)CC(=NO)C(O)c1ccc(F)cc1 + O | -36 |
| 4-cyanophenyl | C[Si](C)(C)CC(=O)C(O)c1ccc(C#N)cc1 | C[Si](C)(C)CC(=NO)C(O)c1ccc(C#N)cc1 + O | -35 |
| H | C[Si](C)(C)CC(=O)CO | C[Si](C)(C)CC(CO)=NO + O | -35 |
| 4-methoxyphenyl | COc1ccc(C(O)C(=O)C[Si](C)(C)C)cc1 | COc1ccc(C(O)C(C[Si](C)(C)C)=NO)cc1 + O | -33 |
| carboxy | C[Si](C)(C)CC(=O)C(O)C(=O)O | C[Si](C)(C)CC(=NO)C(O)C(=O)O + O | -32 |